Enthalpies of isomers (computed, isolated molecules, 298.15 K, machine-learned potential, ±0.2 kcal/mol):

C11H12O3:

| isomer | ΔH relative to the lowest isomer listed (kcal/mol) |
| --- | --- |
| O=C(O)c1cccc(/C=C/CCO)c1 | 0.0 |
| O=C(O)c1cccc(/C=C\CCO)c1 | 1.8 |

C6H11NO2:

| isomer | ΔH relative to the lowest isomer listed (kcal/mol) |
| --- | --- |
| NCC/C=C\CC(=O)O | 0.0 |
| NCC/C=C/CC(=O)O | 1.1 |